# Tautomeric equilibria, calculated (gas phase, 298.15 K, ±0.7 kcal/mol)

tautomer A	tautomer B	ΔH (A to B) (kcal/mol)	ΔG (A to B) (kcal/mol)	B at equilibrium (%)
COC=C(O)N(C)CN	COCC(=O)N(C)CN	-21.1	-21.6	>99
C=C(O)OC=C(O)Nc1cccc(SC)c1	CSc1cccc(NC(=O)COC(C)=O)c1	-51.3	-52.1	>99
C=C(O)OCC(O)=Nc1cccc(SC)c1	CSc1cccc(NC(=O)COC(C)=O)c1	-39.1	-40.4	>99
CSc1cccc(NC(O)=COC(C)=O)c1	CSc1cccc(NC(=O)COC(C)=O)c1	-26.3	-26.5	>99
CSc1cccc(N=C(O)COC(C)=O)c1	CSc1cccc(NC(=O)COC(C)=O)c1	-12.4	-13.0	>99
O=[N+]([O-])C1=NC(=S)CS1	O=[N+]([O-])c1nc(S)cs1	-12.3	-12.6	>99